Computed reaction thermochemistry (isolated molecules, 298.15 K, from a machine-learned potential, ±0.7 kcal/mol):

reaction	type	reaction enthalpy (kcal/mol)
NCc1cc(S)no1 + O[N+](=O)[O-] (nitric acid) ⇌ NCc1onc(S)c1[N+](=O)[O-] + O (water)	nitration of the aromatic ring with nitric acid	-26.0
NCc1cc(S)no1 + C (methane) ⇌ CN (methylamine) + Cc1cc(S)no1	exchange of groups with methane	3.2
CCCNC(=O)CO + ClCl (chlorine) ⇌ CC(Cl)CNC(=O)CO + Cl (hydrogen chloride)	chlorination of a saturated carbon	-32.6
CCCNC(=O)CO + C (methane) ⇌ CCC (propane) + CNC(=O)CO	exchange of groups with methane	4.8
[N-]=[N+]=NC(=O)c1ccc(C=O)cc1 + O[N+](=O)[O-] (nitric acid) ⇌ [N-]=[N+]=NC(=O)c1ccc(C=O)c([N+](=O)[O-])c1 + O (water)	nitration of the aromatic ring with nitric acid	-23.3
[N-]=[N+]=NC(=O)c1ccc(C=O)cc1 + C (methane) ⇌ C=O (formaldehyde) + Cc1ccc(C(=O)N=[N+]=[N-])cc1	exchange of groups with methane	10.8
COC(O)(C[N+](=O)[O-])c1ccc(F)cc1 + C (methane) ⇌ COC(O)C[N+](=O)[O-] + Cc1ccc(F)cc1	exchange of groups with methane	6.9
COC(O)(C[N+](=O)[O-])c1ccc(F)cc1 + ClCl (chlorine) ⇌ COC(O)(c1ccc(F)cc1)C(Cl)[N+](=O)[O-] + Cl (hydrogen chloride)	chlorination of a saturated carbon	-23.5
CSc1ccncn1 + O[N+](=O)[O-] (nitric acid) ⇌ CSc1cc([N+](=O)[O-])ncn1 + O (water)	nitration of the aromatic ring with nitric acid	-26.7
CSc1ccncn1 + ClCl (chlorine) ⇌ CSc1ncncc1Cl + Cl (hydrogen chloride)	chlorination of the aromatic ring	-27.9
CS(=O)(=O)C1CCN(C2CC2)C(=O)C1 + [H][H] (hydrogen) ⇌ CC(C)N1CCC(S(C)(=O)=O)CC1=O	opening of the three-membered ring with hydrogen	-38.9
CS(=O)(=O)C1CCN(C2CC2)C(=O)C1 + [H][H] (hydrogen) ⇌ CCCN1CCC(S(C)(=O)=O)CC1=O	opening of the three-membered ring with hydrogen	-37.9